Calculated geometry (gas phase, Å, at the energy minimum):

31
C11H15N3O2
C 1.4114 0.8334 -1.6234
H -0.3775 1.2133 0.3450
H 3.4455 0.9022 -2.2437
N 2.4243 -0.0581 -4.9713
O 2.5786 -1.4806 -3.2322
H -1.8417 2.4045 1.1157
H -2.5436 2.6809 2.7015
O 0.8590 1.8693 -1.2965
H 2.2896 0.8750 -5.3070
H 2.4220 -0.8238 -5.6201
H 2.3219 1.7968 -3.2653
N -2.1419 0.6923 2.2903
H -0.8102 2.3311 2.5513
H -2.0040 0.0528 4.3148
H -1.9753 -1.9425 2.8143
C 2.4880 -0.3361 -3.6507
H -3.4042 -0.5484 3.4112
H -0.5757 -3.5426 1.6223
C -2.7456 0.3073 3.5476
C -1.8065 2.0961 2.1583
C 0.2997 -2.0994 0.3140
C 2.4686 0.8634 -2.7295
H 1.7271 -1.1390 -1.5157
H -3.3511 1.1334 3.9100
C -1.3153 -0.2312 1.6640
H 0.9218 -2.8132 -0.2087
C 0.3413 -0.7467 -0.0285
N 1.2220 -0.3848 -1.0648
C -0.5411 -2.4997 1.3389
C -0.4473 0.1831 0.6394
C -1.3399 -1.5890 2.0185
SMILES: CN(C)c1cccc(NC(=O)CC(N)=O)c1